# Computed geometry (gas phase, Å, at the energy minimum)

## Cc1ccc(C[C@H](S)CO)cc1, C10H14OS

26
C10H14OS
C 3.414 1.155 -1.760
C -0.642 0.410 -0.440
C 1.325 1.825 -0.516
H 3.958 1.773 -1.048
H -0.500 2.339 0.485
H 1.817 2.748 -0.238
O -1.800 -2.762 2.471
C 0.017 1.593 -0.105
S -1.482 0.301 2.784
H 3.405 1.681 -2.715
H -2.578 1.089 0.145
H -3.205 -0.727 1.614
H -0.446 -1.446 -1.502
C 0.045 -0.524 -1.216
H -0.236 0.426 2.306
H -0.469 -1.945 1.105
H -1.503 -2.223 3.212
C 2.014 0.888 -1.285
H 1.862 -1.032 -2.229
C -2.045 0.145 0.035
C -1.543 -2.017 1.302
H -2.002 -2.570 0.480
H -2.575 -0.442 -0.720
C -2.148 -0.620 1.362
H 3.965 0.226 -1.898
C 1.351 -0.290 -1.630

Rotational constants (GHz): 1.536, 0.432, 0.396

## CO[C@]1(N(C#N)C(=O)c2nnsn2)CC[C@H](Cl)[C@@H]1NO, C9H11ClN6O3S

31
C9H11ClN6O3S
H -0.969 -3.493 -0.233
N 1.451 2.024 3.121
N -0.276 3.391 4.176
H -1.808 0.092 -0.217
H 1.110 -2.328 -0.427
C -1.573 -1.688 -1.301
C -0.162 0.703 1.802
H -2.818 1.671 -2.467
H 0.655 -1.790 1.187
C 0.206 1.794 2.760
N -1.219 0.736 -2.077
H 2.710 -1.497 -1.438
N -0.780 2.541 3.339
C 2.530 -0.440 -1.244
C 0.272 -0.361 -0.449
O 1.165 -0.105 -1.478
H -2.644 -1.786 -1.437
C -1.018 -2.417 -0.087
O -0.977 -0.139 2.090
H -0.693 0.383 -2.871
Cl -0.827 -2.304 -2.812
N 0.511 0.712 0.591
C 0.360 -1.785 0.142
C 1.158 1.829 0.195
H -1.669 -2.205 0.761
H 2.836 -0.197 -0.226
O -2.583 0.743 -2.530
H 3.107 0.160 -1.939
C -1.153 -0.243 -1.023
N 1.730 2.785 -0.120
S 1.368 3.211 4.211

Rotational constants (GHz): 0.634, 0.166, 0.161